Conformers of N#CCOC(=O)[C@@H](O)c1ccccc1, calculated (gas phase, atoms numbered as in the SMILES, hydrogens last, machine-learned potential, ±0.4 kJ/mol)

conformer,shape,relative energy (kJ/mol)
1,C2-C3-O4-C5 180°; C3-O4-C5-O6 -3°; O4-C5-C7-O8 168°; C5-C7-O8-H18 9°; C5-C7-C9-C10 84°; hydrogen bond O8-H···O6 2.07 Å,0.0
2,C2-C3-O4-C5 79°; C3-O4-C5-O6 -1°; O4-C5-C7-O8 172°; C5-C7-O8-H18 3°; C5-C7-C9-C10 89°; hydrogen bond O8-H···O6 2.06 Å,0.1
3,C2-C3-O4-C5 75°; C3-O4-C5-O6 2°; O4-C5-C7-O8 -44°; C5-C7-O8-H18 65°; C5-C7-C9-C10 24°,8.3
4,C2-C3-O4-C5 81°; C3-O4-C5-O6 2°; O4-C5-C7-O8 -30°; C5-C7-O8-H18 72°; C5-C7-C9-C10 150°,11.0
5,C2-C3-O4-C5 173°; C3-O4-C5-O6 1°; O4-C5-C7-O8 -39°; C5-C7-O8-H18 62°; C5-C7-C9-C10 113°,11.7